# Calculated torsional energies (gas phase, the rest relaxed at each angle, atoms numbered as in the SMILES, hydrogens last, from a machine-learned potential, ±0.004 eV)

## CO[C@@H]1C=C1c1cccs1

C4-C5-C6-C7 angle (degrees): energy (eV)
- 0: 0.019
- 15: 0.028
- 30: 0.052
- 45: 0.089
- 60: 0.132
- 75: 0.170
- 90: 0.195
- 105: 0.184
- 120: 0.127
- 135: 0.072
- 150: 0.030
- 165: 0.006
- 180: 0.000
- 195: 0.012
- 210: 0.039
- 225: 0.079
- 240: 0.127
- 255: 0.175
- 270: 0.198
- 285: 0.175
- 300: 0.131
- 315: 0.085
- 330: 0.049
- 345: 0.026

## [C-]#[N+]CC(C)C

N2-C3-C4-C5 angle (degrees): energy (eV)
- 0: 0.213
- 15: 0.174
- 30: 0.098
- 45: 0.030
- 60: 0.000
- 75: 0.020
- 90: 0.086
- 105: 0.155
- 120: 0.179
- 135: 0.141
- 150: 0.072
- 165: 0.015
- 180: 0.003
- 195: 0.015
- 210: 0.072
- 225: 0.141
- 240: 0.179
- 255: 0.155
- 270: 0.086
- 285: 0.020
- 300: 0.000
- 315: 0.030
- 330: 0.098
- 345: 0.174

## N#CC[C@@H]1CCOC1=O

C2-C3-C4-C5 angle (degrees): energy (eV)
- 0: 0.123
- 15: 0.094
- 30: 0.052
- 45: 0.026
- 60: 0.039
- 75: 0.100
- 90: 0.194
- 105: 0.289
- 120: 0.347
- 135: 0.341
- 150: 0.279
- 165: 0.195
- 180: 0.135
- 195: 0.121
- 210: 0.139
- 225: 0.156
- 240: 0.143
- 255: 0.099
- 270: 0.046
- 285: 0.007
- 300: 0.000
- 315: 0.028
- 330: 0.077
- 345: 0.117

## CC(=O)OC1C=COC=C1

C2-O4-C5-C6 angle (degrees): energy (eV)
- 0: 0.310
- 15: 0.268
- 30: 0.194
- 45: 0.107
- 60: 0.032
- 75: 0.000
- 90: 0.012
- 105: 0.035
- 120: 0.045
- 135: 0.036
- 150: 0.013
- 165: 0.000
- 180: 0.030
- 195: 0.000
- 210: 0.013
- 225: 0.036
- 240: 0.045
- 255: 0.035
- 270: 0.012
- 285: 0.000
- 300: 0.032
- 315: 0.107
- 330: 0.194
- 345: 0.268

## C#C[C@@H](Br)CO

C2-C3-C5-O6 angle (degrees): energy (eV)
- 0: 0.313
- 15: 0.293
- 30: 0.219
- 45: 0.145
- 60: 0.112
- 75: 0.134
- 90: 0.195
- 105: 0.252
- 120: 0.253
- 135: 0.186
- 150: 0.091
- 165: 0.017
- 180: 0.000
- 195: 0.053
- 210: 0.162
- 225: 0.278
- 240: 0.335
- 255: 0.300
- 270: 0.212
- 285: 0.126
- 300: 0.081
- 315: 0.097
- 330: 0.168
- 345: 0.258

## CC(=C=O)c1ccc(N)cc1

C1-C2-C5-C6 angle (degrees): energy (eV)
- 0: 0.000
- 15: 0.007
- 30: 0.027
- 45: 0.052
- 60: 0.077
- 75: 0.098
- 90: 0.106
- 105: 0.096
- 120: 0.076
- 135: 0.052
- 150: 0.027
- 165: 0.007
- 180: 0.000
- 195: 0.007
- 210: 0.027
- 225: 0.052
- 240: 0.076
- 255: 0.096
- 270: 0.106
- 285: 0.098
- 300: 0.077
- 315: 0.052
- 330: 0.027
- 345: 0.007